# Bond dissociation enthalpies of CCOC(=O)C(N)C#N, calculated (gas phase, 298.15 K, some bonds left out, ±2 kJ/mol)

bond: radicals formed; bond dissociation enthalpy (kJ/mol)
C-C: [CH3] (methyl radical) + [CH2]OC(=O)C(N)C#N; 383
C-O: CC[O] + N#CC(N)[C]=O; 425
C-C: CCO[C]=O + N#C[CH]N; 306
C-N: CCOC(=O)[CH]C#N + [NH2] (amino radical); 316
C-C: CCOC(=O)[CH]N + [C]#N; 402
C-H: [CH2]COC(=O)C(N)C#N + [H] (hydrogen atom); 431
C-H: C[CH]OC(=O)C(N)C#N + [H] (hydrogen atom); 413
C-H: CCOC(=O)[C](N)C#N + [H] (hydrogen atom); 309
N-H: CCOC(=O)C([NH])C#N + [H] (hydrogen atom); 431